Enthalpies of homolysis of OCCSCO, computed (gas phase, 298.15 K, ±0.018 eV):

bond: radicals formed | enthalpy of homolysis (eV)
C-O: hydroxyl radical ([OH]) + [CH2]CSCO | 4.149
C-C: [CH2]O + [CH2]SCO | 3.591
C-S: [CH2]CO + OC[S] | 3.348
C-S: OCC[S] + [CH2]O | 3.186
C-O: [CH2]SCCO + hydroxyl radical ([OH]) | 3.876
O-H: [O]CCSCO + hydrogen atom ([H]) | 4.653
C-H: O[CH]CSCO + hydrogen atom ([H]) | 4.045
C-H: OC[CH]SCO + hydrogen atom ([H]) | 4.054
C-H: O[CH]SCCO + hydrogen atom ([H]) | 4.055
O-H: [O]CSCCO + hydrogen atom ([H]) | 4.468